Bond lengths and angles, computed (gas phase, atoms numbered as in the SMILES, hydrogens last):

O[C@H]1COCC[C@]1(O)Oc1cnsc1:

bond: length (Å)
- O1-C2: 1.418
- C2-C3: 1.519
- C3-O4: 1.411
- O4-C5: 1.418
- C5-C6: 1.520
- C6-C7: 1.516
- C7-O8: 1.394
- C7-O9: 1.432
- O9-C10: 1.364
- C10:C11: 1.420
- C11:N12: 1.316
- N12:S13: 1.644
- S13:C14: 1.701
- C7-C2: 1.527
- C14:C10: 1.372

angle: value (degrees)
- O1-C2-C3: 107.4
- O1-C2-C7: 109.5
- C3-C2-C7: 110.2
- C2-C3-O4: 110.7
- C3-O4-C5: 111.2
- O4-C5-C6: 111.0
- C5-C6-C7: 109.7
- C6-C7-O8: 108.9
- C6-C7-O9: 112.3
- C6-C7-C2: 110.7
- O8-C7-O9: 111.2
- O8-C7-C2: 110.0
- O9-C7-C2: 103.6
- C7-O9-C10: 118.4

C=CC[C@H]1CC[C@H]([SiH3])C1:

bond: length (Å)
- C1=C2: 1.332
- C2-C3: 1.496
- C3-C4: 1.526
- C4-C5: 1.527
- C5-C6: 1.525
- C6-C7: 1.544
- C7-Si8: 1.866
- C7-C9: 1.556
- C9-C4: 1.541

angle: value (degrees)
- C1-C2-C3: 124.7
- C2-C3-C4: 112.7
- C3-C4-C5: 114.1
- C3-C4-C9: 113.7
- C5-C4-C9: 104.1
- C4-C5-C6: 103.0
- C5-C6-C7: 103.5
- C6-C7-Si8: 113.4
- C6-C7-C9: 105.0
- Si8-C7-C9: 113.1
- C7-C9-C4: 106.2

C[Si](C)(C)CONc1ncn[nH]1:

bond: length (Å)
- C1-Si2: 1.863
- Si2-C3: 1.867
- Si2-C4: 1.865
- Si2-C5: 1.893
- C5-O6: 1.433
- O6-N7: 1.422
- N7-C8: 1.391
- C8:N9: 1.314
- N9:C10: 1.366
- C10:N11: 1.316
- N11:N12: 1.364
- N12:C8: 1.339

angle: value (degrees)
- C1-Si2-C3: 110.5
- C1-Si2-C4: 111.2
- C1-Si2-C5: 109.5
- C3-Si2-C4: 111.0
- C3-Si2-C5: 107.4
- C4-Si2-C5: 107.2
- Si2-C5-O6: 107.2
- C5-O6-N7: 109.8
- O6-N7-C8: 108.9
- N7-C8-N9: 125.5
- N7-C8-N12: 123.2
- N9-C8-N12: 111.1
- C8-N9-C10: 101.8
- N9-C10-N11: 115.7

C=Cc1nnc(C(=O)O)nc1C(=O)N[C@H]1CN[C@@](N)(F)N[C@H]1SC:

bond: length (Å)
- C1=C2: 1.337
- C2-C3: 1.468
- C3:N4: 1.342
- N4:N5: 1.319
- N5:C6: 1.328
- C6-C7: 1.511
- C7=O8: 1.195
- C7-O9: 1.335
- C6:N10: 1.327
- N10:C11: 1.323
- C11-C12: 1.517
- C12=O13: 1.221
- C12-N14: 1.344
- N14-C15: 1.448
- C15-C16: 1.542
- C16-N17: 1.455
- N17-C18: 1.438
- C18-N19: 1.420
- C18-F20: 1.400
- C18-N21: 1.438
- N21-C22: 1.451
- C22-S23: 1.822
- S23-C24: 1.798
- C11:C3: 1.417
- C22-C15: 1.552

angle: value (degrees)
- C1-C2-C3: 122.2
- C2-C3-N4: 116.4
- C2-C3-C11: 124.5
- N4-C3-C11: 119.1
- C3-N4-N5: 119.8
- N4-N5-C6: 118.9
- N5-C6-C7: 116.0
- N5-C6-N10: 125.5
- C7-C6-N10: 118.5
- C6-C7-O8: 122.8
- C6-C7-O9: 113.6
- O8-C7-O9: 123.6
- C6-N10-C11: 116.4
- N10-C11-C12: 114.9

C=Cc1nnc(C(=O)O)nc1C(=O)N[C@H]1CN[C@@](N)(F)N[C@@H]1SC:

bond: length (Å)
- C1=C2: 1.337
- C2-C3: 1.466
- C3:N4: 1.345
- N4:N5: 1.318
- N5:C6: 1.330
- C6-C7: 1.512
- C7=O8: 1.193
- C7-O9: 1.342
- C6:N10: 1.332
- N10:C11: 1.326
- C11-C12: 1.514
- C12=O13: 1.218
- C12-N14: 1.350
- N14-C15: 1.452
- C15-C16: 1.524
- C16-N17: 1.459
- N17-C18: 1.415
- C18-N19: 1.426
- C18-F20: 1.420
- C18-N21: 1.436
- N21-C22: 1.461
- C22-S23: 1.804
- S23-C24: 1.804
- C11:C3: 1.409
- C22-C15: 1.531

angle: value (degrees)
- C1-C2-C3: 122.3
- C2-C3-N4: 116.6
- C2-C3-C11: 124.2
- N4-C3-C11: 119.2
- C3-N4-N5: 120.8
- N4-N5-C6: 117.8
- N5-C6-C7: 117.5
- N5-C6-N10: 125.6
- C7-C6-N10: 116.8
- C6-C7-O8: 123.7
- C6-C7-O9: 113.3
- O8-C7-O9: 123.0
- C6-N10-C11: 116.9
- N10-C11-C12: 116.3

CP(C)c1cnc(NCc2ccccc2/N=C/c2ccccn2)[nH]1:

bond: length (Å)
- C1-P2: 1.832
- P2-C3: 1.841
- P2-C4: 1.799
- C4:C5: 1.371
- C5:N6: 1.378
- N6:C7: 1.314
- C7-N8: 1.379
- N8-C9: 1.453
- C9-C10: 1.513
- C10:C11: 1.394
- C11:C12: 1.387
- C12:C13: 1.392
- C13:C14: 1.386
- C14:C15: 1.398
- C15-N16: 1.415
- N16=C17: 1.276
- C17-C18: 1.470
- C18:C19: 1.394
- C19:C20: 1.386
- C20:C21: 1.389
- C21:C22: 1.391
- C22:N23: 1.333
- C7:N24: 1.355
- N24:C4: 1.395
- C15:C10: 1.399
- N23:C18: 1.341

angle: value (degrees)
- C1-P2-C3: 99.5
- C1-P2-C4: 99.0
- C3-P2-C4: 100.9
- P2-C4-C5: 134.2
- P2-C4-N24: 121.5
- C5-C4-N24: 104.3
- C4-C5-N6: 111.6
- C5-N6-C7: 104.4
- N6-C7-N8: 124.5
- N6-C7-N24: 112.8
- N8-C7-N24: 122.7
- C7-N8-C9: 119.2
- N8-C9-C10: 112.1
- C9-C10-C11: 119.2